Tautomers, calculated (gas phase, 298.15 K, ±1.5 kJ/mol)

tautomer A	tautomer B	ΔH (A to B) (kJ/mol)	ΔG (A to B) (kJ/mol)
O=CCS(=O)(=O)NCF	O=S(=O)(C=CO)NCF	11	13
CC(=O)OCS(=O)(=O)O	C=C(O)OCS(=O)(=O)O	117	118
COC(=O)CS(=O)(=O)O	COC(O)=CS(=O)(=O)O	77	74
NC(=O)CS(=O)(=O)O	N=C(O)CS(=O)(=O)O	65	65
NC(=O)CS(=O)(=O)O	NC(O)=CS(=O)(=O)O	64	62
O=[N+]([O-])CS(=O)(=O)O	O=S(=O)(O)C=[N+]([O-])O	50	50
CC(=O)CCS(C)(=O)=O	C=C(O)CCS(C)(=O)=O	49	54
CC(=O)CCS(C)(=O)=O	CC(O)=CCS(C)(=O)=O	27	30
CC(=O)CCS(C)=O	C=C(O)CCS(C)=O	51	52
CC(=O)CCS(C)=O	CC(O)=CCS(C)=O	20	24
C#CCSCC(=O)O	C#CCSC=C(O)O	76	75
C#CCSCC(=O)OC	C#CCSC=C(O)OC	100	99
C#CCSCC(C)=O	C#CCSC=C(C)O	22	24
C#CCSCC(C)=O	C#CCSCC(=C)O	42	45
C=CCSCC(=O)OC	C=CCSC=C(O)OC	104	104
C=CCSCC(N)=O	C=CCSC=C(N)O	86	85
C=CCSCC(N)=O	C=CCSCC(=N)O	54	55